Conformers (calculated, isolated molecules, atoms numbered as in the SMILES, hydrogens last, machine-learned potential, ±0.1 kcal/mol):

CSC[C@@H](C)[C@@H]1CCC[C@@H](NCc2ncncn2)CC[C@@H]1N(C)C:

conformer: shape, energy above the lowest (kcal/mol)
1: C1-S2-C3-C4 -76°; S2-C3-C4-C5 166°; C3-C4-C6-C7 -72°; C9-C10-N11-C12 -80°; C10-N11-C12-C13 -67°, 0.00
2: C1-S2-C3-C4 -97°; S2-C3-C4-C5 -58°; C3-C4-C6-C7 -94°; C9-C10-N11-C12 -69°; C10-N11-C12-C13 -159°, 3.82
3: C1-S2-C3-C4 175°; S2-C3-C4-C5 64°; C3-C4-C6-C7 -74°; C9-C10-N11-C12 -162°; C10-N11-C12-C13 60°, 4.40
4: C1-S2-C3-C4 -98°; S2-C3-C4-C5 61°; C3-C4-C6-C7 -71°; C9-C10-N11-C12 -72°; C10-N11-C12-C13 -162°, 4.51
5: C1-S2-C3-C4 -98°; S2-C3-C4-C5 60°; C3-C4-C6-C7 82°; C9-C10-N11-C12 -161°; C10-N11-C12-C13 162°, 5.40

CSC[C@@H](C)[C@@H]1CCC[C@H](NCc2ncncn2)CC[C@@H]1N(C)C:

1: C1-S2-C3-C4 78°; S2-C3-C4-C5 74°; C3-C4-C6-C7 59°; C9-C10-N11-C12 69°; C10-N11-C12-C13 -171°, 0.00
2: C1-S2-C3-C4 -95°; S2-C3-C4-C5 59°; C3-C4-C6-C7 177°; C9-C10-N11-C12 87°; C10-N11-C12-C13 -62°, 0.56
3: C1-S2-C3-C4 79°; S2-C3-C4-C5 71°; C3-C4-C6-C7 -171°; C9-C10-N11-C12 70°; C10-N11-C12-C13 156°, 1.24
4: C1-S2-C3-C4 96°; S2-C3-C4-C5 -65°; C3-C4-C6-C7 -164°; C9-C10-N11-C12 69°; C10-N11-C12-C13 -169°, 2.68
5: C1-S2-C3-C4 -177°; S2-C3-C4-C5 74°; C3-C4-C6-C7 -61°; C9-C10-N11-C12 170°; C10-N11-C12-C13 91°, 2.72

CSC[C@@H](C)[C@@H]1CCC[C@H](NCc2ncncn2)CC[C@H]1N(C)C:

1: C1-S2-C3-C4 -72°; S2-C3-C4-C5 168°; C3-C4-C6-C7 -65°; C9-C10-N11-C12 53°; C10-N11-C12-C13 68°, 0.00
2: C1-S2-C3-C4 -96°; S2-C3-C4-C5 63°; C3-C4-C6-C7 76°; C9-C10-N11-C12 58°; C10-N11-C12-C13 -175°, 2.02
3: C1-S2-C3-C4 70°; S2-C3-C4-C5 69°; C3-C4-C6-C7 -62°; C9-C10-N11-C12 74°; C10-N11-C12-C13 164°, 2.97
4: C1-S2-C3-C4 -68°; S2-C3-C4-C5 169°; C3-C4-C6-C7 -73°; C9-C10-N11-C12 -82°; C10-N11-C12-C13 71°, 3.08

CC1(C(=O)Oc2snnc2F)CCCC1:

1: C1-C2-C3-O4 -119°; C2-C3-O5-C6 -180°; C3-O5-C6-S7 0°, 0.00
2: C1-C2-C3-O4 -127°; C2-C3-O5-C6 177°; C3-O5-C6-S7 1°, 0.29
3: C1-C2-C3-O4 124°; C2-C3-O5-C6 -179°; C3-O5-C6-S7 0°, 0.56
4: C1-C2-C3-O4 -113°; C2-C3-O5-C6 -179°; C3-O5-C6-S7 2°, 0.61

OB(O)[C@@H]1CC[C@@H]1c1cccs1:

1: H13-O1-B2-O3 -177°; O1-B2-O3-H14 0°; O1-B2-C4-C5 100°; C6-C7-C8-C9 2°, 0.00
2: H13-O1-B2-O3 -176°; O1-B2-O3-H14 0°; O1-B2-C4-C5 64°; C6-C7-C8-C9 -20°, 1.00
3: H13-O1-B2-O3 -2°; O1-B2-O3-H14 4°; O1-B2-C4-C5 17°; C6-C7-C8-C9 -19°, 3.71
4: H13-O1-B2-O3 -1°; O1-B2-O3-H14 5°; O1-B2-C4-C5 3°; C6-C7-C8-C9 -36°, 5.45

OB(O)[C@@H]1CC[C@H]1c1cccs1:

1: H13-O1-B2-O3 177°; O1-B2-O3-H14 0°; O1-B2-C4-C5 171°; C6-C7-C8-C9 9°, 0.00
2: H13-O1-B2-O3 0°; O1-B2-O3-H14 -180°; O1-B2-C4-C5 58°; C6-C7-C8-C9 128°, 1.40
3: H13-O1-B2-O3 180°; O1-B2-O3-H14 -179°; O1-B2-C4-C5 156°; C6-C7-C8-C9 25°, 1.99
4: H13-O1-B2-O3 0°; O1-B2-O3-H14 180°; O1-B2-C4-C5 92°; C6-C7-C8-C9 -132°, 2.01